# Bond lengths and angles (calculated, isolated molecules, atoms numbered as in the SMILES, hydrogens last)

## C/N=C/Cc1ccccc1

bond,length (Å)
C1-N2,1.450
N2=C3,1.267
C3-C4,1.499
C4-C5,1.509
C5:C6,1.392
C6:C7,1.392
C7:C8,1.389
C8:C9,1.392
C9:C10,1.389
C10:C5,1.396

angle,value (degrees)
C1-N2-C3,117.0
N2-C3-C4,121.9
C3-C4-C5,110.7
C4-C5-C6,121.4
C4-C5-C10,119.8
C6-C5-C10,118.8
C5-C6-C7,120.7
C6-C7-C8,120.1
C7-C8-C9,119.7
C8-C9-C10,120.1
C9-C10-C5,120.6

## CS[C@@H](OC(=O)c1snnc1C)C(=O)N(/C=N/O)c1cscn1

bond,length (Å)
C1-S2,1.804
S2-C3,1.786
C3-O4,1.432
O4-C5,1.345
C5=O6,1.207
C5-C7,1.466
C7:S8,1.692
S8:N9,1.666
N9:N10,1.293
N10:C11,1.366
C11-C12,1.490
C3-C13,1.527
C13=O14,1.212
C13-N15,1.379
N15-C16,1.398
C16=N17,1.272
N17-O18,1.403
N15-C19,1.417
C19:C20,1.363
C20:S21,1.705
S21:C22,1.722
C22:N23,1.300
C11:C7,1.379
N23:C19,1.367

angle,value (degrees)
C1-S2-C3,101.1
S2-C3-O4,109.6
S2-C3-C13,111.3
O4-C3-C13,108.4
C3-O4-C5,113.8
O4-C5-O6,123.8
O4-C5-C7,111.4
O6-C5-C7,124.8
C5-C7-S8,125.0
C5-C7-C11,126.7
S8-C7-C11,108.3
C7-S8-N9,92.7
S8-N9-N10,112.0
N9-N10-C11,114.2

## CO[C@@]12CCCCC[C@H]1C[C@H](S(N)(=O)=O)C2

bond,length (Å)
C1-O2,1.412
O2-C3,1.429
C3-C4,1.527
C4-C5,1.533
C5-C6,1.533
C6-C7,1.529
C7-C8,1.527
C8-C9,1.518
C9-C10,1.532
C10-C11,1.542
C11-S12,1.769
S12-N13,1.649
S12=O14,1.430
S12=O15,1.432
C11-C16,1.537
C9-C3,1.535
C16-C3,1.531

angle,value (degrees)
C1-O2-C3,115.6
O2-C3-C4,112.8
O2-C3-C9,105.8
O2-C3-C16,110.9
C4-C3-C9,113.7
C4-C3-C16,112.0
C9-C3-C16,100.9
C3-C4-C5,116.9
C4-C5-C6,117.7
C5-C6-C7,116.3
C6-C7-C8,113.0
C7-C8-C9,114.9
C8-C9-C10,113.4
C8-C9-C3,117.2

## O=C(O)c1nonc1NC(=O)[C@@H]1OCS[C@@H]1CCO

bond,length (Å)
O1=C2,1.210
C2-O3,1.329
C2-C4,1.471
C4:N5,1.304
N5:O6,1.350
O6:N7,1.386
N7:C8,1.305
C8-N9,1.375
N9-C10,1.374
C10=O11,1.206
C10-C12,1.519
C12-O13,1.422
O13-C14,1.410
C14-S15,1.836
S15-C16,1.827
C16-C17,1.531
C17-C18,1.519
C18-O19,1.421
C8:C4,1.426
C16-C12,1.534

angle,value (degrees)
O1-C2-O3,124.4
O1-C2-C4,121.7
O3-C2-C4,113.8
C2-C4-N5,125.2
C2-C4-C8,126.0
N5-C4-C8,108.8
C4-N5-O6,105.5
N5-O6-N7,112.3
O6-N7-C8,104.4
N7-C8-N9,126.7
N7-C8-C4,109.0
N9-C8-C4,124.4
C8-N9-C10,123.8
N9-C10-O11,124.9

## O=C(O)c1nonc1NC(=O)[C@@H]1OCS[C@H]1CCO

bond,length (Å)
O1=C2,1.208
C2-O3,1.329
C2-C4,1.471
C4:N5,1.304
N5:O6,1.348
O6:N7,1.386
N7:C8,1.307
C8-N9,1.374
N9-C10,1.365
C10=O11,1.214
C10-C12,1.518
C12-O13,1.417
O13-C14,1.407
C14-S15,1.807
S15-C16,1.821
C16-C17,1.526
C17-C18,1.525
C18-O19,1.414
C8:C4,1.427
C16-C12,1.563

angle,value (degrees)
O1-C2-O3,124.6
O1-C2-C4,121.7
O3-C2-C4,113.7
C2-C4-N5,124.9
C2-C4-C8,126.3
N5-C4-C8,108.8
C4-N5-O6,105.6
N5-O6-N7,112.3
O6-N7-C8,104.3
N7-C8-N9,126.7
N7-C8-C4,108.9
N9-C8-C4,124.4
C8-N9-C10,125.6
N9-C10-O11,124.2

## O/N=C/NNc1nnns1

bond,length (Å)
O1-N2,1.403
N2=C3,1.272
C3-N4,1.392
N4-N5,1.398
N5-C6,1.374
C6:N7,1.308
N7:N8,1.356
N8:N9,1.273
N9:S10,1.696
S10:C6,1.702

angle,value (degrees)
O1-N2-C3,109.9
N2-C3-N4,120.1
C3-N4-N5,116.1
N4-N5-C6,114.1
N5-C6-N7,122.4
N5-C6-S10,124.8
N7-C6-S10,112.7
C6-N7-N8,110.5
N7-N8-N9,116.6
N8-N9-S10,111.0
N9-S10-C6,89.2